# Enthalpies of isomers (calculated, gas phase, 298.15 K)

## C7H9F3O2 (±0.5 kcal/mol)

isomer	ΔH relative to the lowest isomer listed (kcal/mol)
CC(=O)C/C=C/COC(F)(F)F	0.0
CC[C@@H](C=O)/C=C\OC(F)(F)F	5.9
O=C[C@@H](/C=C/C(F)(F)F)CCO	8.2
OCC/C=C/C=C/OC(F)(F)F	13.7
O[C@@H](/C=C/OC(F)(F)F)C1CC1	22.7

## C12H15ClS (±0.2 kcal/mol)

isomer	ΔH relative to the lowest isomer listed (kcal/mol)
C=C[C@@H](CCl)C[C@H](C=C)c1cccs1	0.0
C=C[C@@H](CCl)C[C@@H](C=C)c1cccs1	0.4

## C8H14 (±0.18 kcal/mol)

isomer	ΔH relative to the lowest isomer listed (kcal/mol)
C[C@@H]1C[C@H]2CCC[C@H]21	0.0
C[C@@H]1C[C@@H]2CCC[C@@H]21	0.8
C[C@@H]1C[C@@H]2CCC[C@H]21	20.6
C[C@@H]1C[C@H]2CCC[C@@H]21	22.2

## C13H18OSi (±0.2 kcal/mol)

isomer	ΔH relative to the lowest isomer listed (kcal/mol)
C[Si](C)(C)/C=C/C=C\Oc1ccccc1	0.0
C[Si](C)(C)/C=C/C=C/Oc1ccccc1	0.1
C[Si](C)(C)/C=C\C=C\Oc1ccccc1	1.4
C[Si](C)(C)/C=C\C=C/Oc1ccccc1	1.9